# Tautomeric equilibria, computed (gas phase, 298.15 K, ±0.018 to 0.04 eV)

tautomer A	tautomer B	ΔH (A to B) (eV)	ΔG (A to B) (eV)
C=C(O)CCCc1ccc(C#N)cc1	CC(=O)CCCc1ccc(C#N)cc1	-0.506	-0.537
CC(O)=CCCc1ccc(C#N)cc1	CC(=O)CCCc1ccc(C#N)cc1	-0.435	-0.454
CN(C)COC(O)=C(O)S(C)(=O)=O	CN(C)COC(=O)C(O)S(C)(=O)=O	-0.935	-0.920
CN(C)COC(O)C(=O)S(C)(=O)=O	CN(C)COC(=O)C(O)S(C)(=O)=O	-0.985	-0.938
OC1=CC(C2CC2)CCN1c1ccccc1	O=C1CC(C2CC2)CCN1c1ccccc1	-0.972	-0.968
C[Si](C)(C)C(NC1CCOC1)c1ncc(Cl)nc1C(=N)O	C[Si](C)(C)C(NC1CCOC1)c1ncc(Cl)nc1C(N)=O	-0.542	-0.525
N=NC1=C(Br)NC=CN1	NNc1nccnc1Br	-1.347	-1.360
NN=c1[nH]ccnc1Br	NNc1nccnc1Br	-0.504	-0.482
C=C(O)C(O)=Cc1ccc(F)cc1	CC(=O)C(=O)Cc1ccc(F)cc1	-0.664	-0.702
CC(=O)C(O)=Cc1ccc(F)cc1	CC(=O)C(=O)Cc1ccc(F)cc1	0.083	0.046
C=C(O)C(=O)Cc1ccc(F)cc1	CC(=O)C(=O)Cc1ccc(F)cc1	-0.227	-0.275
N=CCOCOC(F)(F)F	NC=COCOC(F)(F)F	-0.042	-0.031
OC(Nc1cccnc1)=C1CCCC1	O=C(Nc1cccnc1)C1CCCC1	-0.967	-0.954
OC(=Nc1cccnc1)C1CCCC1	O=C(Nc1cccnc1)C1CCCC1	-0.453	-0.459